# Bond dissociation enthalpies (calculated, gas phase, 298.15 K, some bonds left out, from a machine-learned potential, ±1.9 kJ/mol)

## NCC(=C=O)C(F)F

bond	radicals formed	bond dissociation enthalpy (kJ/mol)
C-N	amino radical, [NH2] + [CH2]C(=C=O)C(F)F	322.8
C-C	[CH2]N + O=C=[C]C(F)F	373.6
C-C	NC[C]=C=O + F[CH]F	395.0
C-F	NCC(=C=O)[CH]F + fluorine atom, [F]	473.7
N-H	[NH]CC(=C=O)C(F)F + hydrogen atom, [H]	421.1
C-H	N[CH]C(=C=O)C(F)F + hydrogen atom, [H]	365.3
C-H	NCC(=C=O)[C](F)F + hydrogen atom, [H]	405.7

## CC=COC

bond	radicals formed	bond dissociation enthalpy (kJ/mol)
C-C	methyl radical, [CH3] + [CH]=COC	425.4
C-O	[CH]=CC + methoxy radical, C[O]	418.3
C-O	CC=C[O] + methyl radical, [CH3]	249.2
C-H	[CH2]C=COC + hydrogen atom, [H]	361.5
C-H	C[C]=COC + hydrogen atom, [H]	458.2
C-H	CC=[C]OC + hydrogen atom, [H]	458.4
C-H	[CH2]OC=CC + hydrogen atom, [H]	408.2

## CC#CC1C=CC1

bond	radicals formed	bond dissociation enthalpy (kJ/mol)
C-C	methyl radical, [CH3] + [C]#CC1C=CC1	523.8
C-C	[C]#CC + [CH]1C=CC1	481.2
C-H	[CH2]C#CC1C=CC1 + hydrogen atom, [H]	378.5
C-H	CC#C[C]1C=CC1 + hydrogen atom, [H]	340.9
C-H	CC#CC1[C]=CC1 + hydrogen atom, [H]	469.8
C-H	CC#CC1C=[C]C1 + hydrogen atom, [H]	468.5
C-H	CC#CC1[CH]C=C1 + hydrogen atom, [H]	382.5

## N#CC(O)(CF)CC=O

bond	radicals formed	bond dissociation enthalpy (kJ/mol)
C-C	[C]#N + O=CC[C](O)CF	455.2
C-O	N#C[C](CF)CC=O + hydroxyl radical, [OH]	363.9
C-C	N#C[C](O)CC=O + [CH2]F	327.1
C-F	[CH2]C(O)(C#N)CC=O + fluorine atom, [F]	472.1
C-C	N#C[C](O)CF + [CH2]C=O	302.7
C-C	[CH2]C(O)(C#N)CF + formyl radical, [CH]=O	357.0
O-H	N#CC([O])(CF)CC=O + hydrogen atom, [H]	468.4
C-H	N#CC(O)([CH]F)CC=O + hydrogen atom, [H]	426.8
C-H	N#CC(O)([CH]C=O)CF + hydrogen atom, [H]	399.2
C-H	N#CC(O)(CF)C[C]=O + hydrogen atom, [H]	382.2

## C=CCOCC=COC

bond	radicals formed	bond dissociation enthalpy (kJ/mol)
C-C	vinyl radical, [CH]=C + [CH2]OCC=COC	405.6
C-O	allyl radical, [CH2]C=C + COC=CC[O]	298.0
C-O	C=CC[O] + [CH2]C=COC	298.3
C-C	[CH2]OCC=C + [CH]=COC	414.2
C-O	[CH]=CCOCC=C + methoxy radical, C[O]	425.1
C-O	C=CCOCC=C[O] + methyl radical, [CH3]	264.5
C-H	[CH]=CCOCC=COC + hydrogen atom, [H]	465.8
C-H	C=[C]COCC=COC + hydrogen atom, [H]	456.2
C-H	C=C[CH]OCC=COC + hydrogen atom, [H]	337.1
C-H	C=CCO[CH]C=COC + hydrogen atom, [H]	347.7
C-H	C=CCOC[C]=COC + hydrogen atom, [H]	463.7
C-H	C=CCOCC=[C]OC + hydrogen atom, [H]	461.2
C-H	[CH2]OC=CCOCC=C + hydrogen atom, [H]	414.7

## CC(=O)CC(=O)NO

bond	radicals formed	bond dissociation enthalpy (kJ/mol)
C-C	methyl radical, [CH3] + O=[C]CC(=O)NO	363.8
C-C	acetyl radical, C[C]=O + [CH2]C(=O)NO	336.3
C-N	CC(=O)C[C]=O + [NH]O	337.1
N-O	CC(=O)CC([NH])=O + hydroxyl radical, [OH]	303.3
C-H	[CH2]C(=O)CC(=O)NO + hydrogen atom, [H]	408.4
C-H	CC(=O)[CH]C(=O)NO + hydrogen atom, [H]	378.5
N-H	CC(=O)CC(=O)[N]O + hydrogen atom, [H]	369.8
O-H	CC(=O)CC(=O)N[O] + hydrogen atom, [H]	335.3

## C#CCNCCO

bond	radicals formed	bond dissociation enthalpy (kJ/mol)
C-C	[C]#C + [CH2]NCCO	488.2
C-N	C#C[CH2] + [NH]CCO	296.9
C-N	C#CC[NH] + [CH2]CO	361.2
C-C	C#CCN[CH2] + [CH2]O	344.3
C-O	C#CCNC[CH2] + hydroxyl radical, [OH]	402.1
C-H	[C]#CCNCCO + hydrogen atom, [H]	556.0
C-H	C#C[CH]NCCO + hydrogen atom, [H]	344.8
N-H	C#CC[N]CCO + hydrogen atom, [H]	403.4
C-H	C#CCN[CH]CO + hydrogen atom, [H]	388.5
C-H	C#CCNC[CH]O + hydrogen atom, [H]	395.1
O-H	C#CCNCC[O] + hydrogen atom, [H]	445.1

## OCOc1ccccc1

bond	radicals formed	bond dissociation enthalpy (kJ/mol)
C-O	hydroxyl radical, [OH] + [CH2]Oc1ccccc1	410.2
C-O	[CH2]O + phenoxy radical, [O]c1ccccc1	291.5
C-O	[O]CO + phenyl radical, [c]1ccccc1	417.5
O-H	[O]COc1ccccc1 + hydrogen atom, [H]	442.4
C-H	O[CH]Oc1ccccc1 + hydrogen atom, [H]	404.2
C-H	OCOc1[c]cccc1 + hydrogen atom, [H]	471.5
C-H	OCOc1c[c]ccc1 + hydrogen atom, [H]	470.5
C-H	OCOc1cc[c]cc1 + hydrogen atom, [H]	475.1